Bond dissociation enthalpies, calculated (isolated molecules, 298.15 K, some bonds left out, machine-learned potential, ±2 kJ/mol)

**OCc1ccc(-c2ccccc2)nc1**

| bond | radicals formed | bond dissociation enthalpy (kJ/mol) |
| --- | --- | --- |
| C-C | OCc1cc[c]nc1 + [c]1ccccc1 | 478 |
| C-H | OCc1ccc(-c2cc[c]cc2)nc1 + [H] | 472 |
| C-H | OCc1ccc(-c2c[c]ccc2)nc1 + [H] | 471 |
| C-H | OCc1[c]cc(-c2ccccc2)nc1 + [H] | 471 |
| C-H | OCc1c[c]c(-c2ccccc2)nc1 + [H] | 467 |
| C-H | OCc1ccc(-c2[c]cccc2)nc1 + [H] | 466 |
| C-H | OCc1[c]nc(-c2ccccc2)cc1 + [H] | 446 |
| O-H | [O]Cc1ccc(-c2ccccc2)nc1 + [H] | 441 |
| C-C | [CH2]O + [c]1ccc(-c2ccccc2)nc1 | 419 |
| C-H | O[CH]c1ccc(-c2ccccc2)nc1 + [H] | 344 |
| C-O | [OH] + [CH2]c1ccc(-c2ccccc2)nc1 | 336 |

**CCC=CCCN**

| bond | radicals formed | bond dissociation enthalpy (kJ/mol) |
| --- | --- | --- |
| C-H | CC[C]=CCCN + [H] | 453 |
| C-H | CCC=[C]CCN + [H] | 453 |
| C-C | [CH]=CCC + [CH2]CN | 427 |
| C-H | [CH2]CC=CCCN + [H] | 425 |
| C-C | [CH2]C + [CH]=CCCN | 420 |
| N-H | CCC=CCC[NH] + [H] | 419 |
| C-H | CCC=CC[CH]N + [H] | 385 |
| C-H | CCC=C[CH]CN + [H] | 362 |
| C-N | [CH2]CC=CCC + [NH2] | 361 |
| C-H | C[CH]C=CCCN + [H] | 355 |
| C-C | [CH3] + [CH2]C=CCCN | 314 |
| C-C | [CH2]C=CCC + [CH2]N | 285 |

**CC(=O)c1cnc(C(C)(C)C)nc1**

| bond | radicals formed | bond dissociation enthalpy (kJ/mol) |
| --- | --- | --- |
| C-H | CC(=O)c1[c]nc(C(C)(C)C)nc1 + [H] | 438 |
| C-H | [CH2]C(C)(C)c1ncc(C(C)=O)cn1 + [H] | 428 |
| C-C | CC(=O)c1cn[c]nc1 + C[C](C)C | 416 |
| C-C | C[C]=O + CC(C)(C)c1nc[c]cn1 | 412 |
| C-H | [CH2]C(=O)c1cnc(C(C)(C)C)nc1 + [H] | 404 |
| C-C | [CH3] + CC(C)(C)c1ncc([C]=O)cn1 | 357 |

**COC(=O)c1cncc(Br)c1**

| bond | radicals formed | bond dissociation enthalpy (kJ/mol) |
| --- | --- | --- |
| C-H | COC(=O)c1[c]c(Br)cnc1 + [H] | 480 |
| C-H | COC(=O)c1[c]ncc(Br)c1 + [H] | 456 |
| C-H | COC(=O)c1cn[c]c(Br)c1 + [H] | 455 |
| C-C | CO[C]=O + Brc1c[c]cnc1 | 448 |
| C-O | C[O] + O=[C]c1cncc(Br)c1 | 424 |
| C-H | [CH2]OC(=O)c1cncc(Br)c1 + [H] | 417 |
| C-O | [CH3] + [O]C(=O)c1cncc(Br)c1 | 374 |
| C-Br | COC(=O)c1c[c]cnc1 + [Br] | 341 |

**NC(=O)C(N)C(=O)NCS**

| bond | radicals formed | bond dissociation enthalpy (kJ/mol) |
| --- | --- | --- |
| N-H | [NH]C(=O)C(N)C(=O)NCS + [H] | 478 |
| N-H | NC(=O)C(N)C(=O)[N]CS + [H] | 478 |
| C-N | [NH2] + NC([C]=O)C(=O)NCS | 444 |
| C-N | NC(=O)C(N)[C]=O + [NH]CS | 437 |
| N-H | [NH]C(C(N)=O)C(=O)NCS + [H] | 424 |
| C-N | [NH]C(=O)C(N)C(N)=O + [CH2]S | 388 |
| C-H | NC(=O)C(N)C(=O)N[CH]S + [H] | 385 |
| S-H | NC(=O)C(N)C(=O)NC[S] + [H] | 369 |
| C-N | NC(=O)[CH]C(=O)NCS + [NH2] | 351 |
| C-H | N[C](C(N)=O)C(=O)NCS + [H] | 332 |
| C-C | N[C]=O + N[CH]C(=O)NCS | 331 |
| C-C | N[CH]C(N)=O + O=[C]NCS | 323 |
| C-S | [CH2]NC(=O)C(N)C(N)=O + [SH] | 285 |

**C=CC(SC=CC(=O)O)c1ccccc1**

| bond | radicals formed | bond dissociation enthalpy (kJ/mol) |
| --- | --- | --- |
| C-H | C=CC(SC=CC(=O)O)c1cc[c]cc1 + [H] | 473 |
| C-H | C=CC(SC=[C]C(=O)O)c1ccccc1 + [H] | 472 |
| C-H | C=CC(SC=CC(=O)O)c1[c]cccc1 + [H] | 472 |
| C-H | C=CC(SC=CC(=O)O)c1c[c]ccc1 + [H] | 472 |
| C-H | [CH]=CC(SC=CC(=O)O)c1ccccc1 + [H] | 467 |
| O-H | C=CC(SC=CC([O])=O)c1ccccc1 + [H] | 457 |
| C-O | C=CC(SC=C[C]=O)c1ccccc1 + [OH] | 453 |
| C-H | C=[C]C(SC=CC(=O)O)c1ccccc1 + [H] | 451 |
| C-C | [CH]=CSC(C=C)c1ccccc1 + O=[C]O | 445 |
| C-H | C=CC(S[C]=CC(=O)O)c1ccccc1 + [H] | 435 |
| C-S | C=CC([S])c1ccccc1 + [CH]=CC(=O)O | 376 |
| C-C | C=C[CH]SC=CC(=O)O + [c]1ccccc1 | 362 |
| C-C | [CH]=C + O=C(O)C=CS[CH]c1ccccc1 | 354 |
| C-H | C=C[C](SC=CC(=O)O)c1ccccc1 + [H] | 323 |
| C-S | C=C[CH]c1ccccc1 + O=C(O)C=C[S] | 205 |